**Electron affinities of radicals, calculated (gas phase, 298.15 K, machine-learned potential, ±0.4 kcal/mol)**

| radical | anion | electron affinity (kcal/mol) |
| --- | --- | --- |
| CS[CH]C(=O)CC(N)=O | CS[CH-]C(=O)CC(N)=O | 54.9 |
| CSCC(=O)[CH]C(N)=O | CSCC(=O)[CH-]C(N)=O | 67.7 |
| CSCC(=O)CC([NH])=O | CSCC(=O)CC([NH-])=O | 77.1 |
| CS[CH]C(=O)CC1CC1 | CS[CH-]C(=O)CC1CC1 | 44.0 |
| CSCC(=O)[CH]C1CC1 | CSCC(=O)[CH-]C1CC1 | 41.8 |
| CS[CH]C(=O)CF | CS[CH-]C(=O)CF | 46.7 |
| CSCC(=O)[CH]F | CSCC(=O)[CH-]F | 45.7 |
| CS[CH]C(=O)CN | CS[CH-]C(=O)CN | 46.0 |
| CSCC(=O)[CH]N | CSCC(=O)[CH-]N | 30.6 |
| CSCC(=O)C[NH] | CSCC(=O)C[NH-] | 34.2 |
| CS[CH]C(=O)CS | CS[CH-]C(=O)CS | 50.6 |
| CSCC(=O)[CH]S | CSCC(=O)[CH-]S | 44.4 |
| CSCC(=O)C[S] | CSCC(=O)C[S-] | 58.8 |
| CS[CH]C(C)=O | CS[CH-]C(C)=O | 41.4 |
| [CH2]C(=O)CSC | [CH2-]C(=O)CSC | 46.5 |